## Bond dissociation enthalpies (computed, gas phase, 298.15 K, some bonds left out, ±0.02 eV)

### COCNC(=O)c1cccc(OC)c1

bond: radicals formed, bond dissociation enthalpy (eV)
C-O: [CH3] (methyl radical) + COc1cccc(C(=O)NC[O])c1, 3.664
C-O: C[O] (methoxy radical) + [CH2]NC(=O)c1cccc(OC)c1, 3.563
C-N: [CH2]OC + COc1cccc(C([NH])=O)c1, 4.111
C-N: COC[NH] + COc1cccc([C]=O)c1, 4.200
C-C: COCN[C]=O + COc1c[c]ccc1, 4.398
C-O: COCNC(=O)c1c[c]ccc1 + C[O] (methoxy radical), 4.455
C-O: COCNC(=O)c1cccc([O])c1 + [CH3] (methyl radical), 2.879
C-H: [CH2]OCNC(=O)c1cccc(OC)c1 + [H] (hydrogen atom), 4.200
C-H: CO[CH]NC(=O)c1cccc(OC)c1 + [H] (hydrogen atom), 4.084
N-H: COC[N]C(=O)c1cccc(OC)c1 + [H] (hydrogen atom), 4.657
C-H: COCNC(=O)c1[c]ccc(OC)c1 + [H] (hydrogen atom), 4.842
C-H: COCNC(=O)c1c[c]cc(OC)c1 + [H] (hydrogen atom), 4.896
C-H: COCNC(=O)c1cc[c]c(OC)c1 + [H] (hydrogen atom), 4.924
C-H: [CH2]Oc1cccc(C(=O)NCOC)c1 + [H] (hydrogen atom), 4.263
C-H: COCNC(=O)c1[c]c(OC)ccc1 + [H] (hydrogen atom), 4.922

### C=C([SiH3])C=CC(F)(F)F

C-Si: C=[C]C=CC(F)(F)F + [SiH3], 3.754
C-C: C=[C][SiH3] + [CH]=CC(F)(F)F, 4.734
C-C: [CH]=CC(=C)[SiH3] + F[C](F)F, 4.739
C-F: C=C([SiH3])C=C[C](F)F + [F] (fluorine atom), 4.806
C-H: [CH]=C([SiH3])C=CC(F)(F)F + [H] (hydrogen atom), 4.737
Si-H: C=C([SiH2])C=CC(F)(F)F + [H] (hydrogen atom), 3.949
C-H: C=C([SiH3])[C]=CC(F)(F)F + [H] (hydrogen atom), 4.400
C-H: C=C([SiH3])C=[C]C(F)(F)F + [H] (hydrogen atom), 4.927

### NC1CCCC1CCO

C-N: [NH2] (amino radical) + OCCC1[CH]CCC1, 3.819
C-C: NC1[CH]CCC1 + [CH2]CO, 3.929
C-C: [CH2]C1CCCC1N + [CH2]O, 3.883
C-O: [CH2]CC1CCCC1N + [OH] (hydroxyl radical), 4.236
N-H: [NH]C1CCCC1CCO + [H] (hydrogen atom), 4.393
C-H: N[C]1CCCC1CCO + [H] (hydrogen atom), 4.089
C-H: NC1[CH]CCC1CCO + [H] (hydrogen atom), 4.167
C-H: NC1C[CH]CC1CCO + [H] (hydrogen atom), 4.173
C-H: NC1CC[CH]C1CCO + [H] (hydrogen atom), 4.168
C-H: NC1CCC[C]1CCO + [H] (hydrogen atom), 4.110
C-H: NC1CCCC1[CH]CO + [H] (hydrogen atom), 4.272
C-H: NC1CCCC1C[CH]O + [H] (hydrogen atom), 4.038
O-H: NC1CCCC1CC[O] + [H] (hydrogen atom), 4.668

### CSc1cccc2ccc(NC(C)=O)cc12

C-S: [CH3] (methyl radical) + CC(=O)Nc1ccc2cccc([S])c2c1, 2.792
C-S: C[S] + CC(=O)Nc1ccc2ccc[c]c2c1, 3.759
C-N: CSc1cccc2cc[c]cc12 + CC([NH])=O, 4.780
C-N: CSc1cccc2ccc([NH])cc12 + C[C]=O (acetyl radical), 3.551
C-C: CSc1cccc2ccc(N[C]=O)cc12 + [CH3] (methyl radical), 3.815
C-H: [CH2]Sc1cccc2ccc(NC(C)=O)cc12 + [H] (hydrogen atom), 4.093
C-H: CSc1[c]ccc2ccc(NC(C)=O)cc12 + [H] (hydrogen atom), 4.906
C-H: CSc1c[c]cc2ccc(NC(C)=O)cc12 + [H] (hydrogen atom), 4.889
C-H: CSc1cc[c]c2ccc(NC(C)=O)cc12 + [H] (hydrogen atom), 4.904
C-H: CSc1cccc2[c]cc(NC(C)=O)cc12 + [H] (hydrogen atom), 4.907
C-H: CSc1cccc2c[c]c(NC(C)=O)cc12 + [H] (hydrogen atom), 4.898
N-H: CSc1cccc2ccc([N]C(C)=O)cc12 + [H] (hydrogen atom), 4.086
C-H: [CH2]C(=O)Nc1ccc2cccc(SC)c2c1 + [H] (hydrogen atom), 4.239
C-H: CSc1cccc2ccc(NC(C)=O)[c]c12 + [H] (hydrogen atom), 4.888

### C=CC(Br)CC(C=C)CN

C-C: [CH]=C (vinyl radical) + C=CC(CN)C[CH]Br, 4.342
C-Br: C=C[CH]CC(C=C)CN + [Br] (bromine atom), 2.523
C-C: C=C[CH]Br + [CH2]C(C=C)CN, 3.337
C-C: [CH2]C(Br)C=C + C=C[CH]CN, 3.236
C-C: C=CC(Br)C[CH]CN + [CH]=C (vinyl radical), 4.345
C-C: C=C[CH]CC(Br)C=C + [CH2]N, 2.976
C-N: [CH2]C(C=C)CC(Br)C=C + [NH2] (amino radical), 3.754
C-H: [CH]=CC(Br)CC(C=C)CN + [H] (hydrogen atom), 4.842
C-H: C=[C]C(Br)CC(C=C)CN + [H] (hydrogen atom), 4.771
C-H: C=C[C](Br)CC(C=C)CN + [H] (hydrogen atom), 3.678
C-H: C=CC(Br)[CH]C(C=C)CN + [H] (hydrogen atom), 4.206
C-H: C=C[C](CN)CC(Br)C=C + [H] (hydrogen atom), 3.667
C-H: C=[C]C(CN)CC(Br)C=C + [H] (hydrogen atom), 4.671
C-H: [CH]=CC(CN)CC(Br)C=C + [H] (hydrogen atom), 4.833
C-H: C=CC(Br)CC([CH]N)C=C + [H] (hydrogen atom), 3.983
N-H: C=CC(Br)CC(C=C)C[NH] + [H] (hydrogen atom), 4.340

### C#CC(=O)C(=O)Oc1ccccc1

C-C: [C]#C + O=[C]C(=O)Oc1ccccc1, 4.931
C-O: C#CC(=O)[C]=O + [O]c1ccccc1 (phenoxy radical), 3.118
C-H: [C]#CC(=O)C(=O)Oc1ccccc1 + [H] (hydrogen atom), 5.773
C-H: C#CC(=O)C(=O)Oc1[c]cccc1 + [H] (hydrogen atom), 4.927
C-H: C#CC(=O)C(=O)Oc1c[c]ccc1 + [H] (hydrogen atom), 4.905
C-H: C#CC(=O)C(=O)Oc1cc[c]cc1 + [H] (hydrogen atom), 4.922

### CSC(N)C(=O)OCC(C)=O

C-S: [CH3] (methyl radical) + CC(=O)COC(=O)C(N)[S], 3.238
C-S: C[S] + CC(=O)COC(=O)[CH]N, 2.311
C-N: CS[CH]C(=O)OCC(C)=O + [NH2] (amino radical), 3.205
C-C: CS[CH]N + CC(=O)CO[C]=O, 3.640
C-O: CSC(N)[C]=O + CC(=O)C[O], 4.283
C-C: [CH2]OC(=O)C(N)SC + C[C]=O (acetyl radical), 3.508
C-C: CSC(N)C(=O)OC[C]=O + [CH3] (methyl radical), 3.652
C-H: [CH2]SC(N)C(=O)OCC(C)=O + [H] (hydrogen atom), 4.079
C-H: CS[C](N)C(=O)OCC(C)=O + [H] (hydrogen atom), 3.450
N-H: CSC([NH])C(=O)OCC(C)=O + [H] (hydrogen atom), 4.413
C-H: CSC(N)C(=O)O[CH]C(C)=O + [H] (hydrogen atom), 3.859
C-H: [CH2]C(=O)COC(=O)C(N)SC + [H] (hydrogen atom), 4.220

### COC(=O)C=Cc1ccc([N+](=O)[O-])cc1

C-O: [CH3] (methyl radical) + [O]C(=O)C=Cc1ccc([N+](=O)[O-])cc1, 3.847
C-O: C[O] (methoxy radical) + O=[C]C=Cc1ccc([N+](=O)[O-])cc1, 4.051
C-C: CO[C]=O + [CH]=Cc1ccc([N+](=O)[O-])cc1, 4.595
C-C: [CH]=CC(=O)OC + O=[N+]([O-])c1cc[c]cc1, 5.158
C-H: [CH2]OC(=O)C=Cc1ccc([N+](=O)[O-])cc1 + [H] (hydrogen atom), 4.298
C-H: COC(=O)[C]=Cc1ccc([N+](=O)[O-])cc1 + [H] (hydrogen atom), 4.870
C-H: COC(=O)C=[C]c1ccc([N+](=O)[O-])cc1 + [H] (hydrogen atom), 4.552
C-H: COC(=O)C=Cc1[c]cc([N+](=O)[O-])cc1 + [H] (hydrogen atom), 4.900
C-H: COC(=O)C=Cc1c[c]c([N+](=O)[O-])cc1 + [H] (hydrogen atom), 5.013
C-N: COC(=O)C=Cc1cc[c]cc1 + O=[N+][O-], 3.177